Relaxed molecules: calculated positions (Å); atoms in the order of the SMILES, hydrogens last

atom x y z
C1 1.74 0.48 0.69
C2 0.78 0.31 1.59
C3 -0.56 -0.31 1.32
N4 -0.78 -0.75 -0.04
C5 -1.01 0.19 -1.02
C6 -0.74 0.06 -2.32
Cl7 0.06 -1.36 -2.92
H8 2.69 0.93 0.96
H9 1.61 0.19 -0.34
H10 0.95 0.63 2.62
H11 -0.71 -1.16 1.98
H12 -1.35 0.41 1.57
H13 -0.19 -1.51 -0.34
H14 -1.49 1.10 -0.69
H15 -1.00 0.79 -3.06

SMILES: C=CCN/C=C\Cl

atom x y z
C1 -1.33 -1.61 -1.49
C2 -2.32 -0.74 -0.72
C3 -1.75 -0.24 0.59
O4 -0.64 0.61 0.27
C5 0.12 1.08 1.26
S6 -0.10 0.79 2.84
C7 1.23 1.90 0.67
C8 2.10 1.09 -0.29
C9 2.57 -0.26 0.19
O10 2.41 1.54 -1.37
H11 -0.44 -1.04 -1.74
H12 -1.77 -1.97 -2.41
H13 -1.03 -2.47 -0.90
H14 -3.22 -1.31 -0.49
H15 -2.63 0.11 -1.32
H16 -1.39 -1.06 1.22
H17 -2.47 0.34 1.17
H18 1.85 2.28 1.48
H19 0.81 2.73 0.11
H20 1.71 -0.93 0.26
H21 2.99 -0.18 1.19
H22 3.30 -0.66 -0.50

SMILES: CCCOC(=S)CC(C)=O

atom x y z
S1 -1.18 2.94 3.38
C2 -0.79 1.61 2.33
C3 -0.42 1.58 1.03
C4 -0.24 0.19 0.77
C5 0.17 -0.46 -0.48
C6 0.30 -1.84 -0.58
C7 0.69 -2.39 -1.79
N8 0.95 -1.67 -2.88
C9 0.82 -0.35 -2.78
C10 0.44 0.30 -1.61
N11 -0.47 -0.53 1.84
O12 -0.82 0.37 2.85
H13 -1.41 2.16 4.44
H14 -0.31 2.41 0.36
H15 0.10 -2.47 0.28
H16 0.80 -3.46 -1.89
H17 1.04 0.22 -3.67
H18 0.35 1.38 -1.60

SMILES: Sc1cc(-c2ccncc2)no1

atom x y z
F1 -3.65 -0.26 1.54
C2 -2.68 -0.04 0.62
O3 -2.38 1.29 0.40
C4 -1.39 0.46 1.06
C5 -0.13 0.20 0.32
C6 0.99 -0.25 1.01
C7 2.17 -0.54 0.34
C8 2.22 -0.36 -1.04
Cl9 3.68 -0.71 -1.89
C10 1.11 0.10 -1.74
C11 -0.06 0.38 -1.06
H12 -2.81 -0.68 -0.24
H13 -1.30 0.68 2.12
H14 0.95 -0.38 2.09
H15 3.04 -0.89 0.87
H16 1.18 0.24 -2.81
H17 -0.92 0.76 -1.59

SMILES: F[C@H]1O[C@@H]1c1ccc(Cl)cc1

atom x y z
C1 -2.30 2.42 -3.88
C2 -1.20 2.18 -3.17
C3 -0.54 0.83 -3.07
C4 -0.60 0.30 -1.67
C5 0.48 0.05 -0.91
C6 0.36 -0.45 0.45
N7 1.41 -0.68 1.15
C8 1.27 -1.15 2.43
C9 2.24 -1.45 3.34
C10 1.56 -1.91 4.51
C11 0.24 -1.86 4.23
O12 0.03 -1.40 2.96
H13 -2.78 1.64 -4.46
H14 -2.74 3.41 -3.91
H15 -0.75 2.98 -2.59
H16 0.50 0.91 -3.38
H17 -1.04 0.14 -3.75
H18 -1.59 0.13 -1.26
H19 1.48 0.21 -1.28
H20 -0.65 -0.62 0.83
H21 3.29 -1.35 3.18
H22 2.00 -2.24 5.44
H23 -0.65 -2.10 4.78

SMILES: C=CC/C=C/C=N/c1ccco1

atom x y z
C1 0.54 0.32 -3.54
C2 0.69 0.49 -2.22
C3 -0.16 -0.22 -1.28
C4 -0.14 -0.14 0.07
C5 -1.13 -0.91 0.90
N6 -0.41 -1.75 1.86
C7 0.85 0.70 0.80
O8 1.98 0.90 0.40
C9 0.41 1.33 2.11
Cl10 -0.97 2.43 1.83
H11 1.16 0.86 -4.25
H12 -0.20 -0.35 -3.95
H13 1.44 1.15 -1.83
H14 -0.91 -0.87 -1.72
H15 -1.78 -1.47 0.22
H16 -1.76 -0.22 1.46
H17 -1.06 -2.23 2.47
H18 0.12 -2.46 1.38
H19 0.09 0.56 2.81
H20 1.23 1.91 2.51

SMILES: C=C/C=C(/CN)C(=O)CCl

atom x y z
C1 2.17 2.14 -2.11
C2 2.07 0.82 -2.15
C3 1.18 0.03 -1.24
C4 1.93 -1.03 -0.46
O5 2.93 -0.39 0.30
C6 3.57 -1.30 1.17
O7 0.20 -0.69 -2.00
C8 -0.89 0.13 -2.38
C9 -1.89 0.32 -1.28
C10 -1.90 -0.39 -0.15
C11 -2.88 -0.20 0.95
C12 -2.22 -0.05 2.31
C13 -3.10 0.45 3.43
O14 -1.05 -0.32 2.49
H15 2.82 2.68 -2.79
H16 1.62 2.72 -1.38
H17 2.63 0.24 -2.87
H18 0.69 0.70 -0.53
H19 1.23 -1.56 0.19
H20 2.37 -1.75 -1.15
H21 4.33 -0.75 1.71
H22 2.86 -1.74 1.88
H23 4.05 -2.11 0.60
H24 -1.35 -0.37 -3.23
H25 -0.53 1.10 -2.73
H26 -2.64 1.08 -1.45
H27 -1.14 -1.15 0.00
H28 -3.53 0.67 0.77
H29 -3.55 -1.06 1.04
H30 -2.60 0.33 4.38
H31 -3.31 1.51 3.26
H32 -4.06 -0.07 3.43

SMILES: C=C[C@H](COC)OC/C=C/CC(C)=O

atom x y z
F1 0.26 2.12 -0.96
C2 0.03 1.38 0.16
F3 -0.89 2.03 0.90
C4 -0.51 0.02 -0.24
C5 0.55 -0.85 -0.90
N6 1.12 -1.62 0.23
N7 0.36 -1.55 1.21
N8 -0.78 -0.80 0.93
H9 0.96 1.33 0.73
H10 -1.40 0.16 -0.84
H11 1.34 -0.30 -1.40
H12 0.11 -1.56 -1.60
H13 -1.14 -0.35 1.76

SMILES: FC(F)[C@H]1CN=NN1